# Tautomers (calculated, gas phase, 298.15 K, ±0.3 to 0.8 kcal/mol)

{"tautomer_a": "COC1=CC2=CC=CC(C(=N)O)C2=N1", "tautomer_b": "COc1cc2cccc(C(N)=O)c2[nH]1", "delta_h_a_to_b_kcal_per_mol": -46.5, "delta_g_a_to_b_kcal_per_mol": -46.7}
{"tautomer_a": "COc1cc2cccc(C(=N)O)c2[nH]1", "tautomer_b": "COc1cc2cccc(C(N)=O)c2[nH]1", "delta_h_a_to_b_kcal_per_mol": -13.4, "delta_g_a_to_b_kcal_per_mol": -13.8}
{"tautomer_a": "COC1=CC2=CC=CC(C(N)=O)C2=N1", "tautomer_b": "COc1cc2cccc(C(N)=O)c2[nH]1", "delta_h_a_to_b_kcal_per_mol": -33.7, "delta_g_a_to_b_kcal_per_mol": -33.6}
{"tautomer_a": "C#CC=C(O)c1cccc(Cl)c1", "tautomer_b": "C#CCC(=O)c1cccc(Cl)c1", "delta_h_a_to_b_kcal_per_mol": -2.3, "delta_g_a_to_b_kcal_per_mol": -2.4}
{"tautomer_a": "O=CC1CCCC(=[N+]([O-])O)O1", "tautomer_b": "O=CC1CCCC([N+](=O)[O-])O1", "delta_h_a_to_b_kcal_per_mol": -14.9, "delta_g_a_to_b_kcal_per_mol": -14.3}
{"tautomer_a": "O=[N+]([O-])C1CCCC(=CO)O1", "tautomer_b": "O=CC1CCCC([N+](=O)[O-])O1", "delta_h_a_to_b_kcal_per_mol": -4.2, "delta_g_a_to_b_kcal_per_mol": -4.9}
{"tautomer_a": "[O-][N+](O)=C1CCCC(=CO)O1", "tautomer_b": "O=CC1CCCC([N+](=O)[O-])O1", "delta_h_a_to_b_kcal_per_mol": -19.2, "delta_g_a_to_b_kcal_per_mol": -19.2}
{"tautomer_a": "CC(C)c1cnc(Br)[nH]1", "tautomer_b": "CC(C)c1c[nH]c(Br)n1", "delta_h_a_to_b_kcal_per_mol": -1.0, "delta_g_a_to_b_kcal_per_mol": -0.9}
{"tautomer_a": "[O-][N+](O)=CC(F)F", "tautomer_b": "O=[N+]([O-])CC(F)F", "delta_h_a_to_b_kcal_per_mol": -12.6, "delta_g_a_to_b_kcal_per_mol": -12.5}
{"tautomer_a": "CN(C)C(N)=C(O)OCC(F)(F)F", "tautomer_b": "CN(C)C(N)C(=O)OCC(F)(F)F", "delta_h_a_to_b_kcal_per_mol": -22.7, "delta_g_a_to_b_kcal_per_mol": -22.0}
{"tautomer_a": "CN(C)C(=N)C(O)OCC(F)(F)F", "tautomer_b": "CN(C)C(N)C(=O)OCC(F)(F)F", "delta_h_a_to_b_kcal_per_mol": -8.0, "delta_g_a_to_b_kcal_per_mol": -8.2}
{"tautomer_a": "C=C(O)N=C(Nc1ccc([N+](=O)[O-])cc1)C(O)O", "tautomer_b": "CC(=O)NC(Nc1ccc([N+](=O)[O-])cc1)C(=O)O", "delta_h_a_to_b_kcal_per_mol": -41.7, "delta_g_a_to_b_kcal_per_mol": -41.8}
{"tautomer_a": "CC(O)=NC(Nc1ccc([N+](=O)[O-])cc1)=C(O)O", "tautomer_b": "CC(=O)NC(Nc1ccc([N+](=O)[O-])cc1)C(=O)O", "delta_h_a_to_b_kcal_per_mol": -30.2, "delta_g_a_to_b_kcal_per_mol": -30.2}
{"tautomer_a": "CC(=O)NC(Nc1ccc([N+](=O)[O-])cc1)=C(O)O", "tautomer_b": "CC(=O)NC(Nc1ccc([N+](=O)[O-])cc1)C(=O)O", "delta_h_a_to_b_kcal_per_mol": -19.6, "delta_g_a_to_b_kcal_per_mol": -19.6}
{"tautomer_a": "C=C(O)NC(Nc1ccc([N+](=O)[O-])cc1)C(=O)O", "tautomer_b": "CC(=O)NC(Nc1ccc([N+](=O)[O-])cc1)C(=O)O", "delta_h_a_to_b_kcal_per_mol": -27.9, "delta_g_a_to_b_kcal_per_mol": -27.7}
{"tautomer_a": "CSCC=CC(O)=CS(C)(=O)=O", "tautomer_b": "CSCC=CC(=O)CS(C)(=O)=O", "delta_h_a_to_b_kcal_per_mol": -3.3, "delta_g_a_to_b_kcal_per_mol": -3.5}
{"tautomer_a": "OC(O)=c1ccc2c(c1)N=C(C(F)(F)F)N=2", "tautomer_b": "O=C(O)c1ccc2nc(C(F)(F)F)[nH]c2c1", "delta_h_a_to_b_kcal_per_mol": -39.7, "delta_g_a_to_b_kcal_per_mol": -39.6}
{"tautomer_a": "O=C(O)C1C=CC2=NC(C(F)(F)F)=NC2=C1", "tautomer_b": "O=C(O)c1ccc2nc(C(F)(F)F)[nH]c2c1", "delta_h_a_to_b_kcal_per_mol": -37.4, "delta_g_a_to_b_kcal_per_mol": -37.0}
{"tautomer_a": "O=C(O)c1ccc2[nH]c(C(F)(F)F)nc2c1", "tautomer_b": "O=C(O)c1ccc2nc(C(F)(F)F)[nH]c2c1", "delta_h_a_to_b_kcal_per_mol": 0.1, "delta_g_a_to_b_kcal_per_mol": 0.1}
{"tautomer_a": "CC(=O)C=CNCc1ccccc1", "tautomer_b": "CC(=O)CC=NCc1ccccc1", "delta_h_a_to_b_kcal_per_mol": 7.6, "delta_g_a_to_b_kcal_per_mol": 7.2}
{"tautomer_a": "C=C(O)C=CNCc1ccccc1", "tautomer_b": "CC(=O)CC=NCc1ccccc1", "delta_h_a_to_b_kcal_per_mol": -10.1, "delta_g_a_to_b_kcal_per_mol": -10.7}
{"tautomer_a": "CC(O)=CC=NCc1ccccc1", "tautomer_b": "CC(=O)CC=NCc1ccccc1", "delta_h_a_to_b_kcal_per_mol": -6.7, "delta_g_a_to_b_kcal_per_mol": -7.0}
{"tautomer_a": "C=C(O)CC=NCc1ccccc1", "tautomer_b": "CC(=O)CC=NCc1ccccc1", "delta_h_a_to_b_kcal_per_mol": -9.5, "delta_g_a_to_b_kcal_per_mol": -10.6}
{"tautomer_a": "CC(C)=C1C=CCC(S)=N1", "tautomer_b": "CC(C)c1cccc(S)n1", "delta_h_a_to_b_kcal_per_mol": -22.3, "delta_g_a_to_b_kcal_per_mol": -21.3}
{"tautomer_a": "CC(C)=C1C=CCC(=S)N1", "tautomer_b": "CC(C)c1cccc(S)n1", "delta_h_a_to_b_kcal_per_mol": -16.0, "delta_g_a_to_b_kcal_per_mol": -15.0}
{"tautomer_a": "CC(C)c1cccc(=S)[nH]1", "tautomer_b": "CC(C)c1cccc(S)n1", "delta_h_a_to_b_kcal_per_mol": -1.5, "delta_g_a_to_b_kcal_per_mol": -1.9}
{"tautomer_a": "CC(C)=C1C=CC=C(S)N1", "tautomer_b": "CC(C)c1cccc(S)n1", "delta_h_a_to_b_kcal_per_mol": -24.4, "delta_g_a_to_b_kcal_per_mol": -23.2}
{"tautomer_a": "CCC1COC(=CO)C1", "tautomer_b": "CCC1COC(C=O)C1", "delta_h_a_to_b_kcal_per_mol": -3.9, "delta_g_a_to_b_kcal_per_mol": -4.2}